## Computed enthalpies of homolysis (gas phase, 298.15 K, some bonds left out, machine-learned potential, ±2 kJ/mol)

### O=[N+]([O-])C1COC(S)C1

bond  radicals formed                  enthalpy of homolysis (kJ/mol)
C-S   O=[N+]([O-])C1C[CH]OC1 + [SH]    301
C-H   O=[N+]([O-])[C]1COC(S)C1 + [H]   398
C-H   O=[N+]([O-])C1[CH]OC(S)C1 + [H]  392
C-H   O=[N+]([O-])C1CO[C](S)C1 + [H]   393
S-H   O=[N+]([O-])C1COC([S])C1 + [H]   369
C-H   O=[N+]([O-])C1[CH]C(S)OC1 + [H]  414
C-N   O=[N+][O-] + SC1C[CH]CO1         248

### O=C(CO)C(O)CO

bond  radicals formed          enthalpy of homolysis (kJ/mol)
C-C   O=[C]C(O)CO + [CH2]O     355
C-O   [CH2]C(=O)C(O)CO + [OH]  373
C-C   O=[C]CO + O[CH]CO        348
C-O   O=C([CH]CO)CO + [OH]     380
C-C   O=C([CH]O)CO + [CH2]O    297
C-O   [CH2]C(O)C(=O)CO + [OH]  405
C-H   O=C([CH]O)C(O)CO + [H]   339
O-H   [O]CC(=O)C(O)CO + [H]    458
C-H   O=C(CO)[C](O)CO + [H]    344
O-H   [O]C(CO)C(=O)CO + [H]    456
C-H   O=C(CO)C(O)[CH]O + [H]   400
O-H   [O]CC(O)C(=O)CO + [H]    452

### C=C(C)C1C=CCCC1N(C)C

bond  radicals formed                 enthalpy of homolysis (kJ/mol)
C-C   C=[C]C1C=CCCC1N(C)C + [CH3]     417
C-C   C=[C]C + CN(C)C1[CH]C=CCC1      340
C-N   C=C(C)C1[CH]CCC=C1 + C[N]C      322
C-N   C=C(C)C1C=CCCC1[N]C + [CH3]     318
C-H   [CH]=C(C)C1C=CCCC1N(C)C + [H]   466
C-H   [CH2]C(=C)C1C=CCCC1N(C)C + [H]  369
C-H   C=C(C)[C]1C=CCCC1N(C)C + [H]    321
C-H   C=C(C)C1[C]=CCCC1N(C)C + [H]    458
C-H   C=C(C)C1C=[C]CCC1N(C)C + [H]    458
C-H   C=C(C)C1C=C[CH]CC1N(C)C + [H]   352
C-H   C=C(C)C1C=CC[CH]C1N(C)C + [H]   412
C-H   C=C(C)C1C=CCC[C]1N(C)C + [H]    380
C-H   [CH2]N(C)C1CCC=CC1C(=C)C + [H]  380

### O=Cc1cc2ccc(S)cc2o1

bond  radicals formed              enthalpy of homolysis (kJ/mol)
C-C   [CH]=O + Sc1ccc2c[c]oc2c1    442
C-S   O=Cc1cc2cc[c]cc2o1 + [SH]    367
C-H   O=[C]c1cc2ccc(S)cc2o1 + [H]  382
C-H   O=Cc1[c]c2ccc(S)cc2o1 + [H]  505
C-H   O=Cc1cc2[c]cc(S)cc2o1 + [H]  476
C-H   O=Cc1cc2c[c]c(S)cc2o1 + [H]  475
S-H   O=Cc1cc2ccc([S])cc2o1 + [H]  333
C-H   O=Cc1cc2ccc(S)[c]c2o1 + [H]  483

### COC1CCCC2(C(C)(C)C)NCCC12

bond  radicals formed                      enthalpy of homolysis (kJ/mol)
C-O   [CH3] + CC(C)(C)C12CCCC([O])C1CCN2   350
C-O   C[O] + CC(C)(C)C12CCC[CH]C1CCN2      351
C-C   COC1CCC[C]2NCCC21 + C[C](C)C         304
C-C   COC1CCCC2([C](C)C)NCCC12 + [CH3]     352
C-H   [CH2]OC1CCCC2(C(C)(C)C)NCCC12 + [H]  405
C-H   CO[C]1CCCC2(C(C)(C)C)NCCC12 + [H]    389
C-H   COC1[CH]CCC2(C(C)(C)C)NCCC12 + [H]   405
C-H   COC1C[CH]CC2(C(C)(C)C)NCCC12 + [H]   406
C-H   COC1CC[CH]C2(C(C)(C)C)NCCC12 + [H]   409
N-H   COC1CCCC2(C(C)(C)C)[N]CCC12 + [H]    390
C-H   COC1CCCC2(C(C)(C)C)N[CH]CC12 + [H]   381
C-H   COC1CCCC2(C(C)(C)C)NC[CH]C12 + [H]   410
C-H   COC1CCCC2(C(C)(C)C)NCC[C]12 + [H]    406

### C=CC(C=O)C(C)=O

bond  radicals formed            enthalpy of homolysis (kJ/mol)
C-C   [CH]=C + CC(=O)[CH]C=O     370
C-C   C=C[CH]C(C)=O + [CH]=O     256
C-C   C=C[CH]C=O + C[C]=O        254
C-C   C=CC([C]=O)C=O + [CH3]     358
C-H   [CH]=CC(C=O)C(C)=O + [H]   464
C-H   C=[C]C(C=O)C(C)=O + [H]    452
C-H   C=C[C](C=O)C(C)=O + [H]    328
C-H   C=CC([C]=O)C(C)=O + [H]    374
C-H   [CH2]C(=O)C(C=C)C=O + [H]  403

### N#CCN=CCCN

bond  radicals formed        enthalpy of homolysis (kJ/mol)
C-C   [C]#N + [CH2]N=CCCN    445
C-N   [CH2]C#N + [N]=CCCN    274
C-C   [CH]=NCC#N + [CH2]CN   392
C-C   [CH2]C=NCC#N + [CH2]N  307
C-N   [CH2]CC=NCC#N + [NH2]  366
C-H   N#C[CH]N=CCCN + [H]    352
C-H   N#CCN=[C]CCN + [H]     409
C-H   N#CCN=C[CH]CN + [H]    375
C-H   N#CCN=CC[CH]N + [H]    387
N-H   N#CCN=CCC[NH] + [H]    422